## Geometry of CP(C)[C@@H]1C(=O)OC[C@@H]1[Si](C)(C)C, C9H19O2PSi (computed, gas phase, Å, at the energy minimum)

Rotational constants (GHz): 0.907, 0.470, 0.395

32
CP(C)[C@@H]1C(=O)OC[C@@H]1[Si](C)(C)C
C -3.47 -0.78 0.21
P -1.76 -0.32 0.69
C -1.27 -1.87 1.55
C -0.92 -0.47 -0.97
C -0.92 -1.91 -1.46
O -1.84 -2.55 -1.87
O 0.32 -2.43 -1.33
C 1.23 -1.45 -0.80
C 0.57 -0.10 -1.02
Si 1.27 1.34 0.00
C 0.19 2.84 -0.24
C 2.98 1.66 -0.68
C 1.43 0.91 1.81
H -4.07 -0.85 1.11
H -3.50 -1.72 -0.33
H -3.89 0.01 -0.41
H -1.89 -1.96 2.44
H -1.41 -2.76 0.93
H -0.23 -1.82 1.87
H -1.53 0.13 -1.64
H 1.39 -1.68 0.26
H 2.18 -1.57 -1.33
H 0.78 0.19 -2.06
H 0.06 3.07 -1.30
H -0.80 2.68 0.20
H 0.63 3.71 0.24
H 2.94 1.91 -1.74
H 3.63 0.80 -0.56
H 3.45 2.50 -0.16
H 1.95 1.72 2.33
H 2.02 0.00 1.97
H 0.46 0.78 2.29